Reaction thermochemistry, calculated (isolated molecules, 298.15 K, ±0.7 kcal/mol)

reaction: type, reaction enthalpy (kcal/mol), ΔG (kcal/mol)
CN(CCN)C(=O)CC(C)(C)C + C ⇌ CCN(C)C(=O)CC(C)(C)C + CN: exchange of groups with methane, 5.8, 3.2
CN(CCN)C(=O)CC(C)(C)C + ClCl ⇌ CN(CCN)C(=O)C(Cl)C(C)(C)C + Cl: chlorination of a saturated carbon, -28.1, -27.9
CN(CCN)C(=O)CC(N)=O + O ⇌ CNCCN + NC(=O)CC(=O)O: hydrolysis of the C(=O)-N bond, 9.2, 6.4
CN(CCN)C(=O)CC(N)=O + C ⇌ CC(=O)N(C)CCN + CC(N)=O: exchange of groups with methane, 5.5, 1.2
CN(CCN)C(=O)CC1CC1 + [H][H] ⇌ CCCCC(=O)N(C)CCN: opening of the three-membered ring with hydrogen, -37.1, -28.9
CN(CCN)C(=O)CC1CC1 + [H][H] ⇌ CC(C)CC(=O)N(C)CCN: opening of the three-membered ring with hydrogen, -38.3, -30.6
CN(CCN)C(=O)CCO ⇌ CN(CCN)C(=O)CC=O + [H][H]: loss of hydrogen from the alcohol, 22.0, 11.9
CN(CCN)C(=O)CCO + C ⇌ CCC(=O)N(C)CCN + CO: exchange of groups with methane, 10.2, 6.5
CN(CCN)C(=O)CCc1ccccc1 + O[N+](=O)[O-] ⇌ CN(CCN)C(=O)CCc1ccc([N+](=O)[O-])cc1 + O: nitration of the aromatic ring with nitric acid, -31.1, -29.5
CN(CCN)C(=O)CCc1ccccc1 + ClCl ⇌ CN(CCN)C(=O)CC(Cl)c1ccccc1 + Cl: chlorination of a saturated carbon, -28.3, -28.4
CN(CCN)C(=O)CN + C ⇌ CCN + CN(C)C(=O)CN: exchange of groups with methane, 5.4, 2.5
CN(CCN)C(=O)CN + ClCl ⇌ NCCN(CCl)C(=O)CN + Cl: chlorination of a saturated carbon, -30.0, -29.4
CN(CCN)C(=O)CS + C ⇌ CCN(C)C(=O)CS + CN: exchange of groups with methane, 5.5, 3.0
CN(CCN)C(=O)CS + ClCl ⇌ CN(CC(N)Cl)C(=O)CS + Cl: chlorination of a saturated carbon, -35.3, -34.5
CN(CCO)C(=O)CC(F)(F)F + ClCl ⇌ CN(CC(O)Cl)C(=O)CC(F)(F)F + Cl: chlorination of a saturated carbon, -35.4, -34.1
CN(CCO)C(=O)CC(F)(F)F ⇌ C=CN(C)C(=O)CC(F)(F)F + O: loss of water, 6.3, -5.0